Enthalpies of homolysis, calculated (isolated molecules, 298.15 K, some bonds left out, ±0.02 eV):

COC(C)(O)C(=O)O:

| bond | radicals formed | enthalpy of homolysis (eV) |
| --- | --- | --- |
| C-O | C[O] + C[C](O)C(=O)O | 3.209 |
| C-C | CO[C](O)C(=O)O + [CH3] | 3.433 |
| C-O | [CH3] + CC([O])(O)C(=O)O | 3.700 |
| C-C | CO[C](C)O + O=[C]O | 3.778 |
| C-O | CO[C](C)C(=O)O + [OH] | 3.894 |
| C-H | [CH2]OC(C)(O)C(=O)O + [H] | 4.217 |
| C-H | [CH2]C(O)(OC)C(=O)O + [H] | 4.499 |
| O-H | COC(C)([O])C(=O)O + [H] | 4.707 |
| C-O | COC(C)(O)[C]=O + [OH] | 4.770 |

O=C(OCC(F)(F)F)C(O)Cl:

| bond | radicals formed | enthalpy of homolysis (eV) |
| --- | --- | --- |
| C-Cl | O=C([CH]O)OCC(F)(F)F + [Cl] | 2.963 |
| C-C | O=[C]OCC(F)(F)F + O[CH]Cl | 3.822 |
| C-H | O=C(OCC(F)(F)F)[C](O)Cl + [H] | 3.839 |
| C-O | O=C([CH]Cl)OCC(F)(F)F + [OH] | 3.896 |
| C-C | [CH2]OC(=O)C(O)Cl + F[C](F)F | 4.154 |
| C-O | O=[C]C(O)Cl + [O]CC(F)(F)F | 4.377 |
| C-H | O=C(O[CH]C(F)(F)F)C(O)Cl + [H] | 4.381 |
| O-H | [O]C(Cl)C(=O)OCC(F)(F)F + [H] | 4.833 |
| C-F | O=C(OC[C](F)F)C(O)Cl + [F] | 5.483 |

CC(=O)ON1CCC(C(F)(F)F)CC1:

| bond | radicals formed | enthalpy of homolysis (eV) |
| --- | --- | --- |
| N-O | CC([O])=O + FC(F)(F)C1CC[N]CC1 | 2.364 |
| C-O | C[C]=O + [O]N1CCC(C(F)(F)F)CC1 | 2.874 |
| C-C | [CH3] + O=[C]ON1CCC(C(F)(F)F)CC1 | 3.979 |
| C-H | CC(=O)ON1[CH]CC(C(F)(F)F)CC1 + [H] | 4.104 |
| C-H | [CH2]C(=O)ON1CCC(C(F)(F)F)CC1 + [H] | 4.237 |
| C-C | CC(=O)ON1CC[CH]CC1 + F[C](F)F | 4.330 |
| C-H | CC(=O)ON1CC[C](C(F)(F)F)CC1 + [H] | 4.337 |
| C-H | CC(=O)ON1C[CH]C(C(F)(F)F)CC1 + [H] | 4.406 |
| C-F | CC(=O)ON1CCC([C](F)F)CC1 + [F] | 5.535 |

CC(C)(C)c1ncc2nc(S(=O)(=O)c3cnccn3)nnc2n1:

| bond | radicals formed | enthalpy of homolysis (eV) |
| --- | --- | --- |
| C-C | [CH3] + C[C](C)c1ncc2nc(S(=O)(=O)c3cnccn3)nnc2n1 | 3.199 |
| C-S | CC(C)(C)c1ncc2n[c]nnc2n1 + O=[S](=O)c1cnccn1 | 3.210 |
| C-S | CC(C)(C)c1ncc2nc([S](=O)=O)nnc2n1 + [c]1cnccn1 | 3.280 |
| C-C | C[C](C)C + O=S(=O)(c1cnccn1)c1nnc2n[c]ncc2n1 | 4.430 |
| C-H | [CH2]C(C)(C)c1ncc2nc(S(=O)(=O)c3cnccn3)nnc2n1 + [H] | 4.441 |
| C-H | CC(C)(C)c1n[c]c2nc(S(=O)(=O)c3cnccn3)nnc2n1 + [H] | 4.623 |
| C-H | CC(C)(C)c1ncc2nc(S(=O)(=O)c3cn[c]cn3)nnc2n1 + [H] | 4.687 |
| C-H | CC(C)(C)c1ncc2nc(S(=O)(=O)c3cnc[c]n3)nnc2n1 + [H] | 4.722 |
| C-H | CC(C)(C)c1ncc2nc(S(=O)(=O)c3[c]nccn3)nnc2n1 + [H] | 4.782 |